**Deprotonation enthalpies of C=CC1CC(C=O)C(=O)O1 (calculated, isolated molecules, 298.15 K, from a machine-learned potential, ±0.5 kcal/mol)**

| ion formed | atom | deprotonation enthalpy (kcal/mol) |
| --- | --- | --- |
| C=CC1C[C-](C=O)C(=O)O1 | C | 334.4 |